**Calculated conformers (isolated molecules, atoms numbered as in the SMILES, hydrogens last, ±0.1 kcal/mol)**

Nc1cnc(/C=N\[C@H]2C[C@@H](C(F)(F)F)N2)cn1:

conformer: shape | ΔE (kcal/mol)
- 1: H18-N1-C2-C3 166°; N4-C5-C6-N7 -14°; C6-N7-C8-C9 -158°; C9-C10-C11-F12 168° | 0.00
- 2: H18-N1-C2-C3 -23°; N4-C5-C6-N7 -7°; C6-N7-C8-C9 -164°; C9-C10-C11-F12 -73° | 0.09
- 3: H18-N1-C2-C3 23°; N4-C5-C6-N7 2°; C6-N7-C8-C9 73°; C9-C10-C11-F12 -75° | 1.22
- 4: H18-N1-C2-C3 24°; N4-C5-C6-N7 -156°; C6-N7-C8-C9 169°; C9-C10-C11-F12 -72° | 2.85

Nc1cnc(CCC[C@H]2C[C@H](S)N[C@](Br)(S(N)(=O)=O)C2)[nH]1:

- 1: H22-N1-C2-C3 21°; N4-C5-C6-C7 -60°; C5-C6-C7-C8 -80°; C6-C7-C8-C9 60°; C7-C8-C9-C10 66°; hydrogen bond N21-H···O18 2.00 Å | 0.00
- 2: H22-N1-C2-C3 -14°; N4-C5-C6-C7 -56°; C5-C6-C7-C8 -66°; C6-C7-C8-C9 71°; C7-C8-C9-C10 59°; hydrogen bond N1-H···O19 2.18 Å | 3.33
- 3: H22-N1-C2-C3 -114°; N4-C5-C6-C7 42°; C5-C6-C7-C8 59°; C6-C7-C8-C9 61°; C7-C8-C9-C10 145°; C8 on C9 axial; S12 on C11 equatorial; Br15 on C14 axial; S16 on C14 equatorial | 3.48
- 4: H22-N1-C2-C3 34°; N4-C5-C6-C7 -115°; C5-C6-C7-C8 -178°; C6-C7-C8-C9 -179°; C7-C8-C9-C10 -180°; C8 on C9 axial; S12 on C11 equatorial; Br15 on C14 axial; S16 on C14 equatorial | 4.32
- 5: H22-N1-C2-C3 -24°; N4-C5-C6-C7 55°; C5-C6-C7-C8 66°; C6-C7-C8-C9 -73°; C7-C8-C9-C10 177° | 4.43

Nc1cnc(CCC[C@H]2C[C@H](S)N[C@@](Br)(S(N)(=O)=O)C2)[nH]1:

- 1: H22-N1-C2-C3 -50°; N4-C5-C6-C7 -27°; C5-C6-C7-C8 -69°; C6-C7-C8-C9 172°; C7-C8-C9-C10 -66°; C8 on C9 equatorial; S12 on C11 axial; Br15 on C14 axial; S16 on C14 equatorial | 0.00
- 2: H22-N1-C2-C3 -107°; N4-C5-C6-C7 28°; C5-C6-C7-C8 56°; C6-C7-C8-C9 49°; C7-C8-C9-C10 144° | 1.38
- 3: H22-N1-C2-C3 -18°; N4-C5-C6-C7 -117°; C5-C6-C7-C8 -154°; C6-C7-C8-C9 170°; C7-C8-C9-C10 -179°; hydrogen bond N21-H···O19 2.18 Å | 1.75